## Calculated bonds broken and formed (gas phase, 298.15 K, bond dissociation enthalpies in kcal/mol, ±0.5 kcal/mol)

NCC(N)C(=O)OCC1CC1 + Br (hydrogen bromide) -> NCBr + NCC(=O)OCC1CC1
Broken: C-C in NCC(N)C(=O)OCC1CC1 65.1, Br-H in Br (hydrogen bromide) 87.2
Formed: C-Br in NCBr 68.1, C-H in NCC(=O)OCC1CC1 81.0
ΔH = 152.3 - 149.1 = 3.2 kcal/mol

C=COCc1ccc(C)cc1 + O (water) -> C=C(O)OCc1ccc(C)cc1 + [H][H] (hydrogen)
Broken: C-H in C=COCc1ccc(C)cc1 109.2, O-H in O (water) 118.6
Formed: C-O in C=C(O)OCc1ccc(C)cc1 112.8, H-H in [H][H] (hydrogen) 104.1
ΔH = 227.8 - 216.9 = 10.9 kcal/mol

O=[N+]([O-])c1cncc(Br)c1 + O (water) -> O=[N+]([O-])c1cnc(O)c(Br)c1 + [H][H] (hydrogen)
Broken: C-H in O=[N+]([O-])c1cncc(Br)c1 109.5, O-H in O (water) 118.6
Formed: C-O in O=[N+]([O-])c1cnc(O)c(Br)c1 116.6, H-H in [H][H] (hydrogen) 104.1
ΔH = 228.1 - 220.7 = 7.4 kcal/mol